**Calculated torsional energies (gas phase, the rest relaxed at each angle, atoms numbered as in the SMILES, hydrogens last, ±0.4 kJ/mol)**

CS(=O)(=O)[C@@H]1CC1=O

| C1-S2-C5-C6 angle (degrees) | energy (kJ/mol) |
| --- | --- |
| 0 | 27.8 |
| 15 | 24.2 |
| 30 | 20.1 |
| 45 | 16.6 |
| 60 | 14.3 |
| 75 | 13.1 |
| 90 | 11.1 |
| 105 | 7.1 |
| 120 | 2.5 |
| 135 | 0.0 |
| 150 | 1.0 |
| 165 | 4.9 |
| 180 | 11.0 |
| 195 | 17.6 |
| 210 | 21.9 |
| 225 | 21.2 |
| 240 | 16.5 |
| 255 | 11.3 |
| 270 | 7.8 |
| 285 | 7.6 |
| 300 | 11.4 |
| 315 | 18.5 |
| 330 | 25.4 |
| 345 | 28.7 |

[SiH3]OCc1ccc(Cl)cc1

| Si1-O2-C3-C4 angle (degrees) | energy (kJ/mol) |
| --- | --- |
| 0 | 4.4 |
| 15 | 3.6 |
| 30 | 2.1 |
| 45 | 0.6 |
| 60 | 0.0 |
| 75 | 0.4 |
| 90 | 1.6 |
| 105 | 2.4 |
| 120 | 2.8 |
| 135 | 2.4 |
| 150 | 1.5 |
| 165 | 0.8 |
| 180 | 0.9 |
| 195 | 0.8 |
| 210 | 1.5 |
| 225 | 2.4 |
| 240 | 2.8 |
| 255 | 2.4 |
| 270 | 1.6 |
| 285 | 0.4 |
| 300 | 0.0 |
| 315 | 0.6 |
| 330 | 2.1 |
| 345 | 3.6 |

N#Cc1ccc([C@@H]2C=CC2)cc1

| C5-C6-C7-C8 angle (degrees) | energy (kJ/mol) |
| --- | --- |
| 0 | 1.8 |
| 15 | 0.7 |
| 30 | 0.0 |
| 45 | 0.0 |
| 60 | 1.5 |
| 75 | 4.7 |
| 90 | 7.6 |
| 105 | 8.5 |
| 120 | 7.6 |
| 135 | 5.9 |
| 150 | 4.4 |
| 165 | 3.1 |
| 180 | 1.7 |
| 195 | 0.6 |
| 210 | 0.0 |
| 225 | 0.0 |
| 240 | 1.3 |
| 255 | 4.0 |
| 270 | 7.1 |
| 285 | 8.5 |
| 300 | 7.5 |
| 315 | 5.7 |
| 330 | 4.3 |
| 345 | 3.1 |

CO/C=C/C1CC1

| C1-O2-C3-C4 angle (degrees) | energy (kJ/mol) |
| --- | --- |
| 0 | 0.0 |
| 15 | 1.9 |
| 30 | 7.5 |
| 45 | 15.0 |
| 60 | 20.9 |
| 75 | 22.6 |
| 90 | 21.2 |
| 105 | 17.9 |
| 120 | 14.1 |
| 135 | 11.1 |
| 150 | 9.4 |
| 165 | 9.0 |
| 180 | 9.1 |
| 195 | 9.0 |
| 210 | 9.4 |
| 225 | 11.1 |
| 240 | 14.1 |
| 255 | 17.9 |
| 270 | 21.2 |
| 285 | 22.6 |
| 300 | 20.9 |
| 315 | 15.0 |
| 330 | 7.5 |
| 345 | 1.9 |

CC(=O)[C@H]1CC[C@@H]([S@@](C)=O)CC1

| C1-C2-C4-C5 angle (degrees) | energy (kJ/mol) |
| --- | --- |
| 0 | 8.7 |
| 15 | 6.5 |
| 30 | 3.4 |
| 45 | 0.7 |
| 60 | 0.0 |
| 75 | 0.9 |
| 90 | 2.9 |
| 105 | 5.5 |
| 120 | 6.9 |
| 135 | 6.5 |
| 150 | 5.6 |
| 165 | 6.9 |
| 180 | 8.4 |
| 195 | 10.3 |
| 210 | 12.6 |
| 225 | 13.2 |
| 240 | 11.8 |
| 255 | 9.4 |
| 270 | 7.5 |
| 285 | 6.1 |
| 300 | 6.2 |
| 315 | 7.0 |
| 330 | 8.7 |
| 345 | 9.4 |

NCCCl

| N1-C2-C3-Cl4 angle (degrees) | energy (kJ/mol) |
| --- | --- |
| 0 | 32.6 |
| 15 | 27.7 |
| 30 | 17.2 |
| 45 | 6.3 |
| 60 | 0.0 |
| 75 | 0.6 |
| 90 | 6.7 |
| 105 | 14.1 |
| 120 | 18.2 |
| 135 | 16.6 |
| 150 | 11.0 |
| 165 | 5.5 |
| 180 | 3.5 |
| 195 | 5.5 |
| 210 | 11.0 |
| 225 | 16.6 |
| 240 | 18.2 |
| 255 | 14.1 |
| 270 | 6.7 |
| 285 | 0.6 |
| 300 | 0.0 |
| 315 | 6.3 |
| 330 | 17.2 |
| 345 | 27.7 |